Geometry, calculated (gas phase, Å, at the energy minimum)

26
C10H10ClNO2S2
C -0.4817 0.1943 -1.3735
H -2.4832 -0.4258 -1.8551
S 0.9769 0.5521 -3.6109
S -0.0531 0.7184 2.6262
H 2.6362 0.9454 2.2711
H -2.2461 -3.0828 -0.0520
C 2.5480 1.5731 1.3729
H -1.6628 0.4809 -3.1330
Cl 3.2636 1.6344 -1.5918
H 1.0250 -1.4296 2.8358
H -2.6097 0.5504 1.1007
N -2.5529 -1.3485 0.5397
H 2.2173 1.0476 -3.6230
C -1.5292 -0.2609 -2.3447
H -0.7068 -1.6041 2.4446
C 0.0252 -1.0458 3.0213
C -0.7118 0.2120 0.0027
O 3.2437 2.5468 1.2199
C 0.7601 0.6376 -1.8695
H -1.2247 -1.1952 -2.8183
C 1.7341 1.1103 -0.9830
C 1.5069 1.1213 0.3973
H -0.2060 -1.1299 4.0807
C 0.2806 0.6608 0.8836
O -1.7276 -2.2767 -0.1104
C -2.0221 -0.1863 0.5686

Structure: CSc1c(C=O)c(Cl)c(S)c(C)c1/C=N\O